## Conformers of C=CO[C@@H](/C=C/CO)[C@H]1CO1 (computed, isolated molecules, atoms numbered as in the SMILES, hydrogens last, ±0.1 kcal/mol)

conformer,shape,ΔE (kcal/mol)
1,C1-C2-O3-C4 -5°; C2-O3-C4-C5 82°; O3-C4-C5-C6 6°; C5-C6-C7-O8 122°; C6-C7-O8-H20 -54°,0.00
2,C1-C2-O3-C4 -10°; C2-O3-C4-C5 84°; O3-C4-C5-C6 6°; C5-C6-C7-O8 -1°; C6-C7-O8-H20 -180°,0.79
3,C1-C2-O3-C4 -4°; C2-O3-C4-C5 77°; O3-C4-C5-C6 26°; C5-C6-C7-O8 3°; C6-C7-O8-H20 66°,1.17
4,C1-C2-O3-C4 159°; C2-O3-C4-C5 162°; O3-C4-C5-C6 -3°; C5-C6-C7-O8 -5°; C6-C7-O8-H20 -63°,1.19